Computed conformers (isolated molecules, atoms numbered as in the SMILES, hydrogens last, ±0.004 eV)

**COC[C@H](N)C(=O)NCCO**

| conformer | shape | relative energy (eV) |
| --- | --- | --- |
| 1 | C1-O2-C3-C4 -180°; O2-C3-C4-N5 -59°; C3-C4-N5-H18 69°; C3-C4-C6-O7 -35°; C4-C6-N8-C9 -179°; hydrogen bond N8-H···N5 2.14 Å; hydrogen bond O11-H···O7 1.85 Å | 0.000 |
| 2 | C1-O2-C3-C4 174°; O2-C3-C4-N5 53°; C3-C4-N5-H18 82°; C3-C4-C6-O7 -47°; C4-C6-N8-C9 175° | 0.064 |
| 3 | C1-O2-C3-C4 -172°; O2-C3-C4-N5 61°; C3-C4-N5-H18 -63°; C3-C4-C6-O7 -152°; C4-C6-N8-C9 180°; hydrogen bond N8-H···O2 1.98 Å; hydrogen bond O11-H···O7 1.85 Å | 0.076 |
| 4 | C1-O2-C3-C4 -178°; O2-C3-C4-N5 -58°; C3-C4-N5-H18 65°; C3-C4-C6-O7 -37°; C4-C6-N8-C9 173° | 0.078 |
| 5 | C1-O2-C3-C4 174°; O2-C3-C4-N5 53°; C3-C4-N5-H18 84°; C3-C4-C6-O7 -43°; C4-C6-N8-C9 -180°; hydrogen bond N8-H···N5 2.14 Å | 0.079 |

**O=[N+]([O-])[C@H]1CCCCC[C@]1(CCO)[N+](=O)[O-]**

| conformer | shape | relative energy (eV) |
| --- | --- | --- |
| 1 | O1-N2-C4-C5 -17°; C9-C10-C11-C12 -39°; C10-C11-C12-O13 83°; C11-C12-O13-H32 178°; C9-C10-N14-O15 -70° | 0.000 |
| 2 | O1-N2-C4-C5 -18°; C9-C10-C11-C12 -41°; C10-C11-C12-O13 178°; C11-C12-O13-H32 70°; C9-C10-N14-O15 -67° | 0.033 |
| 3 | O1-N2-C4-C5 -68°; C9-C10-C11-C12 49°; C10-C11-C12-O13 53°; C11-C12-O13-H32 44°; C9-C10-N14-O15 21°; hydrogen bond O13-H···O1 1.97 Å | 0.035 |
| 4 | O1-N2-C4-C5 -159°; C9-C10-C11-C12 178°; C10-C11-C12-O13 -75°; C11-C12-O13-H32 160°; C9-C10-N14-O15 103° | 0.044 |
| 5 | O1-N2-C4-C5 -73°; C9-C10-C11-C12 179°; C10-C11-C12-O13 50°; C11-C12-O13-H32 62°; C9-C10-N14-O15 67° | 0.048 |

**O=[N+]([O-])[C@H]1CCCCC[C@@]1(CCO)[N+](=O)[O-]**

| conformer | shape | relative energy (eV) |
| --- | --- | --- |
| 1 | O1-N2-C4-C5 158°; C9-C10-C11-C12 -51°; C10-C11-C12-O13 -49°; C11-C12-O13-H32 -52°; C9-C10-N14-O15 -7°; hydrogen bond O13-H···O1 1.97 Å | 0.000 |
| 2 | O1-N2-C4-C5 -42°; C9-C10-C11-C12 46°; C10-C11-C12-O13 49°; C11-C12-O13-H32 58°; C9-C10-N14-O15 -151° | 0.068 |
| 3 | O1-N2-C4-C5 -99°; C9-C10-C11-C12 -70°; C10-C11-C12-O13 -75°; C11-C12-O13-H32 -171°; C9-C10-N14-O15 -9° | 0.071 |
| 4 | O1-N2-C4-C5 75°; C9-C10-C11-C12 163°; C10-C11-C12-O13 171°; C11-C12-O13-H32 174°; C9-C10-N14-O15 167° | 0.083 |
| 5 | O1-N2-C4-C5 -98°; C9-C10-C11-C12 -84°; C10-C11-C12-O13 56°; C11-C12-O13-H32 178°; C9-C10-N14-O15 -73° | 0.100 |